Bond lengths and angles, calculated (isolated molecules, atoms numbered as in the SMILES, hydrogens last):

CSCC(=O)N(C)CC(C)C

| bond | length (Å) |
| --- | --- |
| C1-S2 | 1.802 |
| S2-C3 | 1.811 |
| C3-C4 | 1.515 |
| C4=O5 | 1.225 |
| C4-N6 | 1.361 |
| N6-C7 | 1.449 |
| N6-C8 | 1.455 |
| C8-C9 | 1.529 |
| C9-C10 | 1.523 |
| C9-C11 | 1.523 |
| C1-H12 | 1.087 |
| C1-H13 | 1.087 |
| C1-H14 | 1.088 |
| C3-H15 | 1.087 |
| C3-H16 | 1.087 |
| C7-H17 | 1.089 |
| C7-H18 | 1.084 |
| C7-H19 | 1.091 |
| C8-H20 | 1.093 |
| C8-H21 | 1.088 |
| C9-H22 | 1.095 |
| C10-H23 | 1.089 |
| C10-H24 | 1.090 |
| C10-H25 | 1.091 |
| C11-H26 | 1.090 |
| C11-H27 | 1.091 |
| C11-H28 | 1.091 |

| angle | value (degrees) |
| --- | --- |
| C1-S2-C3 | 99.0 |
| S2-C3-C4 | 111.1 |
| C3-C4-O5 | 119.1 |
| C3-C4-N6 | 118.2 |
| O5-C4-N6 | 122.7 |
| C4-N6-C7 | 124.1 |
| C4-N6-C8 | 118.5 |
| C7-N6-C8 | 116.0 |
| N6-C8-C9 | 113.7 |
| C8-C9-C10 | 108.9 |
| C8-C9-C11 | 111.4 |
| C10-C9-C11 | 111.2 |

CSCC(=O)N(C)C[C@@H]1CO1

| bond | length (Å) |
| --- | --- |
| C1-S2 | 1.802 |
| S2-C3 | 1.812 |
| C3-C4 | 1.512 |
| C4=O5 | 1.226 |
| C4-N6 | 1.358 |
| N6-C7 | 1.456 |
| N6-C8 | 1.448 |
| C8-C9 | 1.507 |
| C9-C10 | 1.458 |
| C10-O11 | 1.437 |
| O11-C9 | 1.430 |
| C1-H12 | 1.087 |
| C1-H13 | 1.087 |
| C1-H14 | 1.087 |
| C3-H15 | 1.087 |
| C3-H16 | 1.087 |
| C7-H17 | 1.089 |
| C7-H18 | 1.091 |
| C7-H19 | 1.084 |
| C8-H20 | 1.088 |
| C8-H21 | 1.091 |
| C9-H22 | 1.085 |
| C10-H23 | 1.083 |
| C10-H24 | 1.082 |

| angle | value (degrees) |
| --- | --- |
| C1-S2-C3 | 99.5 |
| S2-C3-C4 | 110.3 |
| C3-C4-O5 | 120.0 |
| C3-C4-N6 | 117.4 |
| O5-C4-N6 | 122.5 |
| C4-N6-C7 | 123.2 |
| C4-N6-C8 | 117.8 |
| C7-N6-C8 | 118.9 |
| N6-C8-C9 | 113.5 |
| C8-C9-C10 | 122.6 |
| C8-C9-O11 | 116.3 |
| C10-C9-O11 | 59.7 |
| C9-C10-O11 | 59.2 |
| C10-O11-C9 | 61.1 |

CSCC(=O)N(C)CCN

| bond | length (Å) |
| --- | --- |
| C1-S2 | 1.802 |
| S2-C3 | 1.814 |
| C3-C4 | 1.512 |
| C4=O5 | 1.225 |
| C4-N6 | 1.361 |
| N6-C7 | 1.452 |
| N6-C8 | 1.455 |
| C8-C9 | 1.529 |
| C9-N10 | 1.455 |
| C1-H11 | 1.087 |
| C1-H12 | 1.087 |
| C1-H13 | 1.087 |
| C3-H14 | 1.086 |
| C3-H15 | 1.087 |
| C7-H16 | 1.091 |
| C7-H17 | 1.087 |
| C7-H18 | 1.087 |
| C8-H19 | 1.087 |
| C8-H20 | 1.092 |
| C9-H21 | 1.092 |
| C9-H22 | 1.091 |
| N10-H23 | 1.014 |
| N10-H24 | 1.013 |

| angle | value (degrees) |
| --- | --- |
| C1-S2-C3 | 99.3 |
| S2-C3-C4 | 109.6 |
| C3-C4-O5 | 119.4 |
| C3-C4-N6 | 117.6 |
| O5-C4-N6 | 122.9 |
| C4-N6-C7 | 123.1 |
| C4-N6-C8 | 118.3 |
| C7-N6-C8 | 116.7 |
| N6-C8-C9 | 111.8 |
| C8-C9-N10 | 115.1 |

CSCC(=O)N(C)CCc1ccccc1

| bond | length (Å) |
| --- | --- |
| C1-S2 | 1.801 |
| S2-C3 | 1.809 |
| C3-C4 | 1.516 |
| C4=O5 | 1.227 |
| C4-N6 | 1.354 |
| N6-C7 | 1.450 |
| N6-C8 | 1.456 |
| C8-C9 | 1.532 |
| C9-C10 | 1.502 |
| C10:C11 | 1.396 |
| C11:C12 | 1.390 |
| C12:C13 | 1.391 |
| C13:C14 | 1.391 |
| C14:C15 | 1.392 |
| C15:C10 | 1.395 |
| C1-H16 | 1.087 |
| C1-H17 | 1.087 |
| C1-H18 | 1.087 |
| C3-H19 | 1.087 |
| C3-H20 | 1.088 |
| C7-H21 | 1.090 |
| C7-H22 | 1.083 |
| C7-H23 | 1.091 |
| C8-H24 | 1.090 |
| C8-H25 | 1.089 |
| C9-H26 | 1.089 |
| C9-H27 | 1.092 |
| C11-H28 | 1.083 |
| C12-H29 | 1.081 |
| C13-H30 | 1.081 |
| C14-H31 | 1.081 |
| C15-H32 | 1.083 |

| angle | value (degrees) |
| --- | --- |
| C1-S2-C3 | 99.1 |
| S2-C3-C4 | 112.4 |
| C3-C4-O5 | 119.5 |
| C3-C4-N6 | 119.0 |
| O5-C4-N6 | 121.5 |
| C4-N6-C7 | 125.7 |
| C4-N6-C8 | 117.3 |
| C7-N6-C8 | 116.9 |
| N6-C8-C9 | 112.7 |
| C8-C9-C10 | 111.8 |
| C9-C10-C11 | 120.8 |
| C9-C10-C15 | 120.6 |
| C11-C10-C15 | 118.6 |
| C10-C11-C12 | 120.9 |